Calculated tautomers (gas phase, 298.15 K, from a machine-learned potential, ±0.7 kcal/mol):

tautomer A: tautomer B, ΔH (A to B) (kcal/mol), ΔG (A to B) (kcal/mol)
- CC(=O)OCOC(=O)c1cccc(O)c1: CC(=O)OCOC(=O)C1=CC=CC(=O)C1, 18.2, 17.4
- CC(=O)OCOC(=O)c1cccc(O)c1: C=C(O)OCOC(=O)c1cccc(O)c1, 25.1, 26.3
- CC(=O)OCOC(=O)c1cccc(O)c1: C=C(O)OCOC(=O)C1=CC=CC(=O)C1, 43.9, 43.8
- CC(=O)OCOC(=O)c1cccc(OC(C)=O)c1: C=C(O)OCOC(=O)c1cccc(OC(=C)O)c1, 48.9, 50.1
- CC(=O)OCOC(=O)c1cccc(OC(C)=O)c1: C=C(O)Oc1cccc(C(=O)OCOC(C)=O)c1, 23.5, 24.1
- CC(=O)OCOC(=O)c1cccc(OC(C)=O)c1: C=C(O)OCOC(=O)c1cccc(OC(C)=O)c1, 24.8, 25.5
- CC(=O)OCOC(=O)c1cccc(S)c1: C=C(O)OCOC(=O)C1=CC=CC(=S)C1, 50.1, 51.4
- CC(=O)OCOC(=O)c1cccc(S)c1: C=C(O)OCOC(=O)c1cccc(S)c1, 25.2, 26.4
- CC(=O)OCOC(=O)c1cccc(S)c1: CC(=O)OCOC(=O)C1=CC=CC(=S)C1, 24.6, 24.6
- CC(=O)OCOC(=O)c1ccccc1: C=C(O)OCOC(=O)c1ccccc1, 25.0, 26.4
- CC(=O)Oc1cccc(C(=O)OCC(=O)O)c1: C=C(O)Oc1cccc(C(=O)OC=C(O)O)c1, 50.7, 50.3
- CC(=O)Oc1cccc(C(=O)OCC(=O)O)c1: CC(=O)Oc1cccc(C(=O)OC=C(O)O)c1, 24.4, 24.7
- CC(=O)Oc1cccc(C(=O)OCC(=O)O)c1: C=C(O)Oc1cccc(C(=O)OCC(=O)O)c1, 24.6, 25.2
- CC(=O)Oc1cccc(C(=O)OCC(C)(C)C)c1: C=C(O)Oc1cccc(C(=O)OCC(C)(C)C)c1, 25.2, 25.8